Bonds broken and formed, computed (gas phase, 298.15 K, bond dissociation enthalpies in kcal/mol, ±0.5 kcal/mol)

COC1CCC(C=O)CC1 + OO → COC1CCC(O)CC1 + O=CO; broken C-C in COC1CCC(C=O)CC1 82.9, O-O in OO 50.1; formed C-O in COC1CCC(O)CC1 96.0, C-O in O=CO 109.2; ΔH 133.0 - 205.2 = -72.2 kcal/mol